# Bond dissociation enthalpy by substituent (calculated, gas phase, 298.15 K, ±0.5 kcal/mol)

| substituent | molecule | product | bond dissociation enthalpy (kcal/mol) |
| --- | --- | --- | --- |
| vinyl | C=CC(C)CC(=O)O | C=C[CH]C + [CH2]C(=O)O | 70.2 |
| phenyl | CC(CC(=O)O)c1ccccc1 | C[CH]c1ccccc1 + [CH2]C(=O)O | 73.0 |
| formyl | CC(C=O)CC(=O)O | C[CH]C=O + [CH2]C(=O)O | 75.8 |
| acetyl | CC(=O)C(C)CC(=O)O | C[CH]C(C)=O + [CH2]C(=O)O | 78.0 |
| carboxy | CC(CC(=O)O)C(=O)O | C[CH]C(=O)O + [CH2]C(=O)O | 79.1 |
| methoxycarbonyl | COC(=O)C(C)CC(=O)O | C[CH]C(=O)OC + [CH2]C(=O)O | 79.6 |
| mercapto | CC(S)CC(=O)O | C[CH]S + [CH2]C(=O)O | 80.5 |
| amino | CC(N)CC(=O)O | C[CH]N + [CH2]C(=O)O | 80.8 |
| carbamoyl | CC(CC(=O)O)C(N)=O | C[CH]C(N)=O + [CH2]C(=O)O | 80.9 |
| acetamido | CC(=O)NC(C)CC(=O)O | C[CH]NC(C)=O + [CH2]C(=O)O | 81.3 |
| methoxy | COC(C)CC(=O)O | C[CH]OC + [CH2]C(=O)O | 82.1 |
| nitro | CC(CC(=O)O)[N+](=O)[O-] | C[CH][N+](=O)[O-] + [CH2]C(=O)O | 82.5 |
| tert-butyl | CC(CC(=O)O)C(C)(C)C | C[CH]C(C)(C)C + [CH2]C(=O)O | 83.2 |
| isopropyl | CC(C)C(C)CC(=O)O | C[CH]C(C)C + [CH2]C(=O)O | 83.7 |
| chloro | CC(Cl)CC(=O)O | C[CH]Cl + [CH2]C(=O)O | 83.9 |
| ethyl | CCC(C)CC(=O)O | C[CH]CC + [CH2]C(=O)O | 84.4 |
| methyl | CC(C)CC(=O)O | C[CH]C + [CH2]C(=O)O | 84.7 |
| acetoxy | CC(=O)OC(C)CC(=O)O | C[CH]OC(C)=O + [CH2]C(=O)O | 85.2 |
| methylsulfonyl | CC(CC(=O)O)S(C)(=O)=O | C[CH]S(C)(=O)=O + [CH2]C(=O)O | 86.3 |
| trifluoromethyl | CC(CC(=O)O)C(F)(F)F | C[CH]C(F)(F)F + [CH2]C(=O)O | 86.7 |

| substituent | molecule | product | bond dissociation enthalpy (kcal/mol) |
| --- | --- | --- | --- |
| tert-butyl | CC(C)CC(CO)C(C)(C)C | CC(C)[CH]C(CO)C(C)(C)C + [H] | 96.6 |
| 4-fluorophenyl | CC(C)CC(CO)c1ccc(F)cc1 | CC(C)[CH]C(CO)c1ccc(F)cc1 + [H] | 98.0 |
| 4-aminophenyl | CC(C)CC(CO)c1ccc(N)cc1 | CC(C)[CH]C(CO)c1ccc(N)cc1 + [H] | 98.2 |
| aminomethyl | CC(C)CC(CN)CO | CC(C)[CH]C(CN)CO + [H] | 98.4 |
| mercapto | CC(C)CC(S)CO | CC(C)[CH]C(S)CO + [H] | 98.6 |
| H | CC(C)CCCO | CC(C)[CH]CCO + [H] | 98.7 |
| 2-hydroxyethyl | CC(C)CC(CO)CCO | CC(C)[CH]C(CO)CCO + [H] | 98.9 |
| carbamoyl | CC(C)CC(CO)C(N)=O | CC(C)[CH]C(CO)C(N)=O + [H] | 99.2 |
| hydroxy | CC(C)CC(O)CO | CC(C)[CH]C(O)CO + [H] | 100.1 |
| ethynyl | C#CC(CO)CC(C)C | C#CC([CH]C(C)C)CO + [H] | 100.2 |